Geometry and vibrations, computed (gas phase, Å, at the energy minimum)

N#Cc1cccc(/C=C\CO)c1, C10H9NO

21
N#Cc1cccc(/C=C\CO)c1 C10H9NO
N -0.018 -3.075 4.057
C 0.132 -2.261 3.246
C 0.326 -1.255 2.242
C 1.490 -0.484 2.248
C 1.657 0.493 1.277
C 0.688 0.696 0.301
C -0.472 -0.088 0.275
C -1.528 0.080 -0.733
C -1.377 0.427 -2.020
C -0.075 0.691 -2.714
O 0.357 2.049 -2.606
C -0.650 -1.054 1.268
H 2.237 -0.646 3.011
H 2.545 1.109 1.285
H 0.815 1.484 -0.428
H -2.533 -0.133 -0.385
H -2.275 0.506 -2.622
H 0.723 0.099 -2.270
H -0.156 0.408 -3.765
H -0.339 2.613 -2.948
H -1.547 -1.658 1.281

Vibrational wavenumbers, cm⁻¹: 38, 99, 119, 138, 146, 203, 247, 261, 361, 391, 426, 462, 467, 536, 554, 630, 672, 709, 749, 772, 827, 900, 923, 960, 965, 1000, 1013, 1015, 1025, 1076, 1122, 1168, 1198, 1200, 1255, 1274, 1326, 1352, 1363, 1413, 1435, 1468, 1521, 1525, 1625, 1646, 1690, 2281, 3043, 3112, 3146, 3167, 3191, 3194, 3206, 3216, 3841
Zero-point energy: 435 kJ/mol
Entropy at 298.15 K (vibrations below 60 cm^-1 counted as 60): 429.9 J/(mol K)
Rotational constants (GHz): 2.458, 0.472, 0.408

N#Cc1cccc(/C=C/C[N+](=O)[O-])c1, C10H8N2O2

22
N#Cc1cccc(/C=C/C[N+](=O)[O-])c1 C10H8N2O2
N 5.296 -1.026 0.036
C 4.177 -0.975 0.328
C 2.789 -0.905 0.686
C 2.345 -1.490 1.871
C 0.997 -1.412 2.200
C 0.106 -0.755 1.364
C 0.543 -0.159 0.175
C -0.360 0.555 -0.734
C -1.605 0.950 -0.449
C -2.442 1.689 -1.435
N -3.688 0.906 -1.745
O -4.396 0.607 -0.797
O -3.906 0.629 -2.912
C 1.893 -0.249 -0.158
H 3.046 -1.999 2.516
H 0.640 -1.870 3.110
H -0.941 -0.720 1.630
H 0.048 0.787 -1.712
H -2.057 0.761 0.515
H -1.937 1.846 -2.382
H -2.804 2.633 -1.032
H 2.256 0.196 -1.075

Vibrational wavenumbers, cm⁻¹: 16, 21, 56, 80, 108, 144, 166, 242, 287, 324, 384, 402, 462, 472, 485, 556, 601, 611, 664, 694, 738, 756, 807, 847, 914, 920, 938, 942, 993, 995, 1005, 1016, 1114, 1131, 1181, 1195, 1215, 1264, 1309, 1316, 1339, 1351, 1364, 1406, 1457, 1482, 1525, 1617, 1629, 1649, 1711, 2282, 3085, 3150, 3172, 3190, 3193, 3197, 3206, 3218
Zero-point energy: 428 kJ/mol
Entropy at 298.15 K (vibrations below 60 cm^-1 counted as 60): 471.9 J/(mol K)
Rotational constants (GHz): 1.977, 0.248, 0.227

N#Cc1cccc(/C=C\C[N+](=O)[O-])c1, C10H8N2O2

22
N#Cc1cccc(/C=C\C[N+](=O)[O-])c1 C10H8N2O2
N -3.033 -3.651 -2.256
C -2.396 -2.729 -1.963
C -1.610 -1.585 -1.598
C -1.882 -0.342 -2.174
C -1.105 0.751 -1.820
C -0.077 0.617 -0.892
C 0.186 -0.620 -0.295
C 1.264 -0.813 0.691
C 1.577 -0.023 1.725
C 0.841 1.212 2.130
N 1.712 2.413 1.890
O 2.513 2.698 2.764
O 1.584 3.001 0.827
C -0.578 -1.726 -0.673
H -2.682 -0.248 -2.893
H -1.293 1.713 -2.274
H 0.536 1.473 -0.647
H 1.841 -1.723 0.576
H 2.405 -0.304 2.363
H 0.645 1.214 3.199
H -0.069 1.368 1.562
H -0.379 -2.697 -0.241

Vibrational wavenumbers, cm⁻¹: 28, 34, 69, 108, 123, 143, 178, 231, 295, 387, 409, 453, 462, 484, 496, 552, 591, 639, 676, 704, 736, 758, 807, 828, 907, 926, 935, 959, 985, 1005, 1014, 1019, 1079, 1122, 1171, 1198, 1217, 1253, 1272, 1322, 1342, 1352, 1400, 1430, 1462, 1488, 1522, 1614, 1626, 1648, 1699, 2282, 3107, 3157, 3180, 3192, 3193, 3195, 3205, 3217
Zero-point energy: 430 kJ/mol
Entropy at 298.15 K (vibrations below 60 cm^-1 counted as 60): 462.4 J/(mol K)
Rotational constants (GHz): 2.057, 0.306, 0.275